Conformers, calculated (isolated molecules, atoms numbered as in the SMILES, hydrogens last, ±0.1 kcal/mol):

O=C(NC1CC1)N[C@]12CCCC[C@H]1[C@H]1SCS[C@@H]1CC2

conformer: shape, relative energy (kcal/mol)
1: O1-C2-N3-C4 -163°; C2-N3-C4-C5 -152°; O1-C2-N7-C8 -9°; C2-N7-C8-C9 -59°, 0.00
2: O1-C2-N3-C4 -161°; C2-N3-C4-C5 -86°; O1-C2-N7-C8 -9°; C2-N7-C8-C9 -57°, 1.90
3: O1-C2-N3-C4 -10°; C2-N3-C4-C5 83°; O1-C2-N7-C8 -10°; C2-N7-C8-C9 -59°, 2.29
4: O1-C2-N3-C4 9°; C2-N3-C4-C5 -152°; O1-C2-N7-C8 8°; C2-N7-C8-C9 -67°, 2.56
5: O1-C2-N3-C4 -162°; C2-N3-C4-C5 -153°; O1-C2-N7-C8 -11°; C2-N7-C8-C9 -178°, 3.67

O=C(NC1CC1)N[C@]12CCCC[C@H]1[C@@H]1SCS[C@H]1CC2

1: O1-C2-N3-C4 10°; C2-N3-C4-C5 -84°; O1-C2-N7-C8 11°; C2-N7-C8-C9 -64°; N7 on C8 axial; C20 on C8 equatorial; C14 on C13 axial; N7 on C8 equatorial; C9 on C8 axial; C12 on C13 equatorial; S15 on C14 equatorial; S17 on C18 equatorial, 0.00
2: O1-C2-N3-C4 163°; C2-N3-C4-C5 84°; O1-C2-N7-C8 5°; C2-N7-C8-C9 -69°, 4.10
3: O1-C2-N3-C4 -163°; C2-N3-C4-C5 -152°; O1-C2-N7-C8 -11°; C2-N7-C8-C9 -62°, 4.12
4: O1-C2-N3-C4 165°; C2-N3-C4-C5 83°; O1-C2-N7-C8 13°; C2-N7-C8-C9 180°, 5.63

O=C(NC1CC1)N[C@]12CCCC[C@H]1[C@@H]1SCS[C@@H]1CC2

1: O1-C2-N3-C4 162°; C2-N3-C4-C5 84°; O1-C2-N7-C8 7°; C2-N7-C8-C9 -63°, 0.00
2: O1-C2-N3-C4 -162°; C2-N3-C4-C5 -152°; O1-C2-N7-C8 -4°; C2-N7-C8-C9 -174°, 0.43
3: O1-C2-N3-C4 -163°; C2-N3-C4-C5 -85°; O1-C2-N7-C8 -9°; C2-N7-C8-C9 -53°, 0.93
4: O1-C2-N3-C4 -160°; C2-N3-C4-C5 -153°; O1-C2-N7-C8 2°; C2-N7-C8-C9 -178°, 1.12
5: O1-C2-N3-C4 10°; C2-N3-C4-C5 -83°; O1-C2-N7-C8 7°; C2-N7-C8-C9 -62°, 1.49